## Calculated reaction energies (isolated molecules, 298.15 K, ±0.7 kcal/mol)

reaction: type | heat of reaction (kcal/mol) | ΔG (kcal/mol)
CC(C)(C)CC(=O)NCC=O + [H][H] = CC(C)(C)CC(=O)NCCO: hydrogenation of the C=O bond | -18.6 | -9.2
CC(C)(C)CC(=O)NCC=O + C = CC + CC(C)CC(=O)NCC=O: exchange of groups with methane | 4.4 | 2.7
OCCc1ccc[nH]1 + ClCl = OC(Cl)Cc1ccc[nH]1 + Cl: chlorination of a saturated carbon | -35.4 | -34.5
OCCc1ccc[nH]1 + ClCl = OCCc1cc(Cl)c[nH]1 + Cl: chlorination of the aromatic ring | -27.8 | -27.3
Nc1ccc(Cc2ccccc2)[nH]1 + C = Cc1ccc(N)[nH]1 + Cc1ccccc1: exchange of groups with methane | 3.2 | -0.2
Nc1ccc(Cc2ccccc2)[nH]1 + ClCl = Nc1ccc(Cc2ccc(Cl)cc2)[nH]1 + Cl: chlorination of the aromatic ring | -29.5 | -29.0